Electron affinities of radicals (calculated, isolated molecules, 298.15 K, machine-learned potential, ±1.9 kJ/mol)

radical: anion; electron affinity (kJ/mol)
[O]Cc1cc(Cl)[nH]n1: [O-]Cc1cc(Cl)[nH]n1; 205
[O]Cc1cc(Br)[nH]n1: [O-]Cc1cc(Br)[nH]n1; 207
[O]Cc1cc(Cc2ccccc2)n[nH]1: [O-]Cc1cc(Cc2ccccc2)n[nH]1; 254
[O]Cc1cc(Br)n[nH]1: [O-]Cc1cc(Br)n[nH]1; 276
OCC1=CC(Cc2ccccc2)=N[N]1: OCc1cc(Cc2ccccc2)n[n-]1; 314
OCC1=N[N]C(Cl)=C1: OCc1cc(Cl)[n-]n1; 334
OCC1=N[N]C(Br)=C1: OCc1cc(Br)[n-]n1; 339
OCC1=CC(Br)=N[N]1: OCc1cc(Br)n[n-]1; 340
O=[N+]([O-])C1=CC(Cl)=N[N]1: O=[N+]([O-])c1cc(Cl)n[n-]1; 411
O=[N+]([O-])C1=CC([N+](=O)[O-])=N[N]1: O=[N+]([O-])c1cc([N+](=O)[O-])[n-]n1; 493